## Calculated dissociation curves of CC(O)(O)CO and dimethyl sulfide, CSC, H···S (isolated molecules, molecules kept rigid in the shapes that they have in contact, zero with the same shapes far apart, from a machine-learned potential, ±0.4 kJ/mol)

distance (Å)  energy (kJ/mol)
1.92          -14
2.12          -30
2.32          -33
2.52          -31
2.72          -27
3.02          -20
3.32          -15
3.82          -8
4.32          -5
5.32          -2
6.32          -1
8.32          0